**Vibrations (calculated, gas phase, harmonic)**

**NCCOC(=O)/C=C\CCO, C7H13NO3**

Vibrational wavenumbers, cm⁻¹: 29, 72, 77, 86, 125, 140, 179, 214, 249, 281, 297, 347, 388, 443, 494, 508, 559, 709, 768, 787, 832, 840, 864, 903, 969, 1000, 1007, 1014, 1044, 1103, 1110, 1118, 1125, 1194, 1221, 1254, 1275, 1280, 1314, 1348, 1360, 1386, 1387, 1422, 1449, 1462, 1494, 1505, 1520, 1528, 1668, 1695, 1748, 3011, 3052, 3053, 3064, 3071, 3095, 3115, 3121, 3155, 3206, 3507, 3595, 3746
Zero-point energy: 538.2 kJ/mol
Entropy at 298.15 K (vibrations below 60 cm^-1 counted as 60): 462.1 J/(mol K)
Rotational constants (GHz): 3.052, 0.416, 0.386

**CP(C)c1nnccc1OC(F)(F)F, C7H8F3N2OP**

Vibrational wavenumbers, cm⁻¹: 27, 52, 68, 101, 117, 176, 183, 194, 212, 231, 261, 296, 337, 405, 422, 426, 464, 543, 579, 629, 641, 688, 711, 736, 742, 774, 836, 847, 855, 889, 924, 955, 974, 980, 1037, 1128, 1154, 1201, 1224, 1248, 1289, 1316, 1319, 1334, 1378, 1447, 1460, 1463, 1475, 1482, 1579, 1625, 3036, 3042, 3121, 3130, 3146, 3150, 3197, 3240
Zero-point energy: 397.7 kJ/mol
Entropy at 298.15 K (vibrations below 60 cm^-1 counted as 60): 490.8 J/(mol K)
Rotational constants (GHz): 0.887, 0.473, 0.340